Computed conformers (gas phase, atoms numbered as in the SMILES, hydrogens last, ±0.004 eV)

CC(C)OC(=O)CC#N

conformer,shape,relative energy (eV)
1,C1-C2-O4-C5 157°; C2-O4-C5-O6 0°; O4-C5-C7-C8 31°,0.000
2,C1-C2-O4-C5 -157°; C2-O4-C5-O6 2°; O4-C5-C7-C8 37°,0.001
3,C1-C2-O4-C5 -157°; C2-O4-C5-O6 1°; O4-C5-C7-C8 -179°,0.011
4,C1-C2-O4-C5 64°; C2-O4-C5-O6 0°; O4-C5-C7-C8 180°,0.111

CSCCCCOO

conformer,shape,relative energy (eV)
1,C1-S2-C3-C4 58°; S2-C3-C4-C5 81°; C3-C4-C5-C6 -56°; C4-C5-C6-O7 -55°; C5-C6-O7-O8 163°,0.000
2,C1-S2-C3-C4 -63°; S2-C3-C4-C5 -55°; C3-C4-C5-C6 -53°; C4-C5-C6-O7 -57°; C5-C6-O7-O8 175°,0.002
3,C1-S2-C3-C4 -69°; S2-C3-C4-C5 -63°; C3-C4-C5-C6 179°; C4-C5-C6-O7 64°; C5-C6-O7-O8 177°,0.010
4,C1-S2-C3-C4 -178°; S2-C3-C4-C5 -59°; C3-C4-C5-C6 -52°; C4-C5-C6-O7 -57°; C5-C6-O7-O8 175°,0.011
5,C1-S2-C3-C4 70°; S2-C3-C4-C5 178°; C3-C4-C5-C6 -178°; C4-C5-C6-O7 -65°; C5-C6-O7-O8 -177°,0.019

Cc1cc(CCO)on1

conformer,shape,relative energy (eV)
1,C3-C4-C5-C6 118°; C4-C5-C6-O7 72°; C5-C6-O7-H18 -56°,0.000
2,C3-C4-C5-C6 17°; C4-C5-C6-O7 -63°; C5-C6-O7-H18 -64°,0.059
3,C3-C4-C5-C6 112°; C4-C5-C6-O7 -180°; C5-C6-O7-H18 -177°,0.091
4,C3-C4-C5-C6 108°; C4-C5-C6-O7 178°; C5-C6-O7-H18 68°,0.112